A relaxed molecule, calculated positions (Å). Atoms in the order of the SMILES, hydrogens last

## COc1ccc(CSC[SiH3])cc1

Bonds of each atom but hydrogen, with their lengths:
C1: O2 1.413, H13 1.091, H14 1.085, H15 1.090
O2: C1 1.413, C3 1.359
C3: O2 1.359, C4 1.399, C12 1.390
C4: C3 1.399, C5 1.381, H16 1.080
C5: C4 1.381, C6 1.400, H17 1.083
C6: C5 1.400, C7 1.497, C11 1.387
C7: C6 1.497, S8 1.818, H18 1.089, H19 1.090
S8: C7 1.818, C9 1.799
C9: S8 1.799, Si10 1.874, H20 1.092, H21 1.093
Si10: C9 1.874, H22 1.475, H23 1.476, H24 1.475
C11: C6 1.387, C12 1.397, H25 1.083
C12: C3 1.390, C11 1.397, H26 1.079

Aromatic bonds: C3:C4, C3:C12, C4:C5, C5:C6, C6:C11, C11:C12

C1: at (2.367, 2.159, 2.976)
O2: at (2.079, 0.780, 2.861)
C3: at (1.020, 0.438, 2.081)
C4: at (0.756, -0.932, 1.984)
C5: at (-0.301, -1.381, 1.217)
C6: at (-1.128, -0.484, 0.531)
C7: at (-2.264, -0.975, -0.312)
S8: at (-1.729, -1.843, -1.817)
C9: at (-0.752, -0.550, -2.597)
Si10: at (-0.026, -1.161, -4.213)
C11: at (-0.849, 0.871, 0.631)
C12: at (0.217, 1.345, 1.399)
H13: at (1.526, 2.703, 3.409)
H14: at (3.224, 2.232, 3.638)
H15: at (2.617, 2.592, 2.007)
H16: at (1.392, -1.620, 2.521)
H17: at (-0.490, -2.444, 1.138)
H18: at (-2.916, -0.150, -0.597)
H19: at (-2.866, -1.709, 0.224)
H20: at (0.058, -0.248, -1.929)
H21: at (-1.378, 0.325, -2.790)
H22: at (-1.101, -1.508, -5.161)
H23: at (0.802, -0.085, -4.793)
H24: at (0.815, -2.348, -3.972)
H25: at (-1.472, 1.584, 0.106)
H26: at (0.401, 2.407, 1.454)